# Calculated conformers (gas phase, atoms numbered as in the SMILES, hydrogens last, ±0.1 kcal/mol)

## C=C(C)/C(Cc1ccc(N)cc1)=N/C

conformer: shape | relative energy (kcal/mol)
- 1: C1-C2-C4-C5 -4°; C2-C4-C5-C6 80°; C4-C5-C6-C7 29°; C8-C9-N10-H24 -155° | 0.00
- 2: C1-C2-C4-C5 6°; C2-C4-C5-C6 -81°; C4-C5-C6-C7 -28°; C8-C9-N10-H24 -156° | 0.03
- 3: C1-C2-C4-C5 -7°; C2-C4-C5-C6 101°; C4-C5-C6-C7 139°; C8-C9-N10-H24 27° | 0.24
- 4: C1-C2-C4-C5 -11°; C2-C4-C5-C6 105°; C4-C5-C6-C7 -40°; C8-C9-N10-H24 -156° | 0.32
- 5: C1-C2-C4-C5 148°; C2-C4-C5-C6 85°; C4-C5-C6-C7 30°; C8-C9-N10-H24 -156° | 3.15

## C=C(C)/C(Cc1ccc(N)cc1)=N\C

- 1: C1-C2-C4-C5 77°; C2-C4-C5-C6 62°; C4-C5-C6-C7 74°; C8-C9-N10-H24 27° | 0.00
- 2: C1-C2-C4-C5 78°; C2-C4-C5-C6 63°; C4-C5-C6-C7 75°; C8-C9-N10-H24 -27° | 0.10
- 3: C1-C2-C4-C5 82°; C2-C4-C5-C6 -75°; C4-C5-C6-C7 -67°; C8-C9-N10-H24 -27° | 0.51